**Enthalpies of isomers of C7H5ClO, calculated (gas phase, 298.15 K, ±0.4 kcal/mol)**

| isomer | relative enthalpy (kcal/mol) |
| --- | --- |
| O=Cc1ccc(Cl)cc1 | 0.0 |
| O=Cc1cccc(Cl)c1 | 0.4 |
| O=Cc1ccccc1Cl | 1.8 |
| C#Cc1ccc(CCl)o1 | 50.8 |
| ClC=C=Cc1ccco1 | 51.6 |
| ClCC#Cc1ccco1 | 53.1 |
| C#CCc1ccc(Cl)o1 | 56.9 |
| ClC#CCc1ccco1 | 60.9 |